# Conformers of S[C@@H]1N[C@@H]1S, computed (isolated molecules, atoms numbered as in the SMILES, hydrogens last, from a machine-learned potential, ±0.4 kJ/mol)

conformer,shape,energy above the lowest (kJ/mol)
1,H6-S1-C2-N3 -86°; N3-C4-S5-H10 85°,0.0
2,H6-S1-C2-N3 -74°; N3-C4-S5-H10 -54°,1.5
3,H6-S1-C2-N3 154°; N3-C4-S5-H10 -64°,3.3
4,H6-S1-C2-N3 6°; N3-C4-S5-H10 -80°,4.4
5,H6-S1-C2-N3 139°; N3-C4-S5-H10 -136°,11.2